# Computed heats of reaction (isolated molecules, 298.15 K, ±0.8 kcal/mol)

reaction: ΔH (kcal/mol)
- Nc1nc(=O)[nH]cc1S + nitric acid, O[N+](=O)[O-] → Nc1nc(=O)[nH]c([N+](=O)[O-])c1S + water, O: -20.4
- Nc1nc(=O)[nH]cc1S + chlorine, ClCl → Nc1nc(=O)[nH]c(Cl)c1S + hydrogen chloride, Cl: -27.0
- COC1NC(OCn2cccn2)(OC(F)(F)F)N(P(C)C)C1OC + chlorine, ClCl → COC1NC(OCn2ccc(Cl)n2)(OC(F)(F)F)N(P(C)C)C1OC + hydrogen chloride, Cl: -24.9
- COC1NC(OCn2cccn2)(OC(F)(F)F)N(P(C)C)C1OC + chlorine, ClCl → COC1N(P(C)C)C(OCn2cccn2)(OC(F)(F)F)NC1(Cl)OC + hydrogen chloride, Cl: -28.5
- COC1NC(OCn2cccn2)(OC(F)(F)F)N(P(C)C)C1OC + chlorine, ClCl → COC1NC(OCn2cccn2)(OC(F)(F)F)N(P(C)C)C1OCCl + hydrogen chloride, Cl: -30.3
- COC1NC(OCn2cccn2)(OC(F)(F)F)N(P(C)C)C1OC + chlorine, ClCl → COC1NC(OCn2cc(Cl)cn2)(OC(F)(F)F)N(P(C)C)C1OC + hydrogen chloride, Cl: -22.3
- NCNC(=O)c1cccc(Br)c1 + water, O → NCN + O=C(O)c1cccc(Br)c1: 6.1
- NCNC(=O)c1cccc(Br)c1 + nitric acid, O[N+](=O)[O-] → NCNC(=O)c1ccc([N+](=O)[O-])c(Br)c1 + water, O: -22.2
- NCNC(=O)c1cccc(Br)c1 + chlorine, ClCl → NCNC(=O)c1cc(Br)ccc1Cl + hydrogen chloride, Cl: -26.2
- NCNC(=O)c1cccc(Br)c1 + nitric acid, O[N+](=O)[O-] → NCNC(=O)c1cc(Br)cc([N+](=O)[O-])c1 + water, O: -28.4